**Enthalpies of homolysis of CN(C)C(NC(=O)c1ccccc1)[N+](=O)[O-] (computed, gas phase, 298.15 K, some bonds left out, machine-learned potential, ±0.6 kcal/mol)**

bond: radicals formed; enthalpy of homolysis (kcal/mol)
C-N: methyl radical ([CH3]) + C[N]C(NC(=O)c1ccccc1)[N+](=O)[O-]; 81.0
C-N: C[N]C + O=C(N[CH][N+](=O)[O-])c1ccccc1; 70.5
C-N: CN(C)[CH][N+](=O)[O-] + [NH]C(=O)c1ccccc1; 83.5
C-N: CN(C)C([NH])[N+](=O)[O-] + O=[C]c1ccccc1; 97.0
C-C: CN(C)C(N[C]=O)[N+](=O)[O-] + phenyl radical ([c]1ccccc1); 103.2
C-H: [CH2]N(C)C(NC(=O)c1ccccc1)[N+](=O)[O-] + hydrogen atom ([H]); 93.8
N-H: CN(C)C([N]C(=O)c1ccccc1)[N+](=O)[O-] + hydrogen atom ([H]); 108.0
C-H: CN(C)C(NC(=O)c1[c]cccc1)[N+](=O)[O-] + hydrogen atom ([H]); 111.0
C-H: CN(C)C(NC(=O)c1c[c]ccc1)[N+](=O)[O-] + hydrogen atom ([H]); 113.0
C-H: CN(C)C(NC(=O)c1cc[c]cc1)[N+](=O)[O-] + hydrogen atom ([H]); 113.0
C-N: CN(C)[CH]NC(=O)c1ccccc1 + O=[N+][O-]; 55.3